**Computed conformers (gas phase, atoms numbered as in the SMILES, hydrogens last, ±0.4 kJ/mol)**

**CCO[C@H]1C[C@H](C(=O)O[C@@H](O)CO)[C@H]1CC**

| conformer | shape | energy above the lowest (kJ/mol) |
| --- | --- | --- |
| 1 | C1-C2-O3-C4 -179°; C2-O3-C4-C5 170°; C5-C6-C7-O8 -44°; C6-C7-O9-C10 176°; C7-O9-C10-O11 67°; hydrogen bond O11-H···O8 2.16 Å | 0.0 |
| 2 | C1-C2-O3-C4 176°; C2-O3-C4-C5 170°; C5-C6-C7-O8 -43°; C6-C7-O9-C10 171°; C7-O9-C10-O11 -69°; hydrogen bond O11-H···O13 2.00 Å; hydrogen bond O13-H···O8 1.84 Å | 1.0 |
| 3 | C1-C2-O3-C4 75°; C2-O3-C4-C5 71°; C5-C6-C7-O8 -54°; C6-C7-O9-C10 180°; C7-O9-C10-O11 66°; hydrogen bond O11-H···O8 2.16 Å | 7.0 |
| 4 | C1-C2-O3-C4 180°; C2-O3-C4-C5 169°; C5-C6-C7-O8 152°; C6-C7-O9-C10 -178°; C7-O9-C10-O11 66°; hydrogen bond O11-H···O8 2.16 Å | 7.3 |
| 5 | C1-C2-O3-C4 178°; C2-O3-C4-C5 82°; C5-C6-C7-O8 -97°; C6-C7-O9-C10 -175°; C7-O9-C10-O11 -54°; hydrogen bond O11-H···O8 2.01 Å | 11.8 |

**CCO[C@H]1C[C@@H](C(=O)O[C@H](O)CO)[C@@H]1CC**

| conformer | shape | energy above the lowest (kJ/mol) |
| --- | --- | --- |
| 1 | C1-C2-O3-C4 179°; C2-O3-C4-C5 73°; C5-C6-C7-O8 15°; C6-C7-O9-C10 -174°; C7-O9-C10-O11 -67°; hydrogen bond O11-H···O8 2.18 Å | 0.0 |
| 2 | C1-C2-O3-C4 -67°; C2-O3-C4-C5 -168°; C5-C6-C7-O8 -135°; C6-C7-O9-C10 179°; C7-O9-C10-O11 -66°; hydrogen bond O11-H···O8 2.18 Å | 5.7 |
| 3 | C1-C2-O3-C4 -172°; C2-O3-C4-C5 179°; C5-C6-C7-O8 9°; C6-C7-O9-C10 -167°; C7-O9-C10-O11 67°; hydrogen bond O11-H···O13 2.00 Å; hydrogen bond O13-H···O8 1.85 Å | 6.2 |
| 4 | C1-C2-O3-C4 -179°; C2-O3-C4-C5 73°; C5-C6-C7-O8 -61°; C6-C7-O9-C10 -172°; C7-O9-C10-O11 69°; hydrogen bond O11-H···O13 2.00 Å; hydrogen bond O13-H···O8 1.84 Å | 7.6 |
| 5 | C1-C2-O3-C4 -169°; C2-O3-C4-C5 -43°; C5-C6-C7-O8 30°; C6-C7-O9-C10 -178°; C7-O9-C10-O11 -158°; hydrogen bond O11-H···O13 2.18 Å | 12.3 |

**CCO[C@H]1C[C@@H](C(=O)Oc2cc(F)nnc2Br)SCS1**

| conformer | shape | energy above the lowest (kJ/mol) |
| --- | --- | --- |
| 1 | C1-C2-O3-C4 -76°; C2-O3-C4-C5 169°; C5-C6-C7-O8 126°; C6-C7-O9-C10 161°; C7-O9-C10-C11 40°; O3 on C4 axial; C7 on C6 axial | 0.0 |
| 2 | C1-C2-O3-C4 180°; C2-O3-C4-C5 165°; C5-C6-C7-O8 6°; C6-C7-O9-C10 -176°; C7-O9-C10-C11 -40° | 19.9 |
| 3 | C1-C2-O3-C4 -179°; C2-O3-C4-C5 163°; C5-C6-C7-O8 -112°; C6-C7-O9-C10 -176°; C7-O9-C10-C11 -105°; O3 on C4 equatorial; C7 on C6 equatorial | 20.2 |
| 4 | C1-C2-O3-C4 -176°; C2-O3-C4-C5 166°; C5-C6-C7-O8 111°; C6-C7-O9-C10 -173°; C7-O9-C10-C11 -107°; O3 on C4 equatorial; C7 on C6 equatorial | 21.8 |
| 5 | C1-C2-O3-C4 -84°; C2-O3-C4-C5 158°; C5-C6-C7-O8 -112°; C6-C7-O9-C10 -176°; C7-O9-C10-C11 -104°; O3 on C4 equatorial; C7 on C6 equatorial | 24.5 |